**Bond strengths, computed (gas phase, 298.15 K, some bonds left out, ±0.03 eV)**

**CC(=O)c1nc(F)co1**

bond	radicals formed	bond dissociation enthalpy (eV)
C-C	methyl radical, [CH3] + O=[C]c1nc(F)co1	3.887
C-C	acetyl radical, C[C]=O + Fc1co[c]n1	4.498
C-F	CC(=O)c1n[c]co1 + fluorine atom, [F]	5.599
C-H	[CH2]C(=O)c1nc(F)co1 + hydrogen atom, [H]	4.151
C-H	CC(=O)c1nc(F)[c]o1 + hydrogen atom, [H]	5.355

**CC(C)(C)C1CCCC(COc2ccncn2)C(S(N)(=O)=O)C1**

bond	radicals formed	bond dissociation enthalpy (eV)
C-C	methyl radical, [CH3] + C[C](C)C1CCCC(COc2ccncn2)C(S(N)(=O)=O)C1	3.710
C-C	tert-butyl radical, C[C](C)C + NS(=O)(=O)C1C[CH]CCCC1COc1ccncn1	3.538
C-C	CC(C)(C)C1CCC[CH]C(S(N)(=O)=O)C1 + [CH2]Oc1ccncn1	3.637
C-O	[CH2]C1CCCC(C(C)(C)C)CC1S(N)(=O)=O + [O]c1ccncn1	3.615
C-O	CC(C)(C)C1CCCC(C[O])C(S(N)(=O)=O)C1 + [c]1ccncn1	4.566
C-S	CC(C)(C)C1C[CH]C(COc2ccncn2)CCC1 + N[S](=O)=O	3.133
N-S	CC(C)(C)C1CCCC(COc2ccncn2)C([S](=O)=O)C1 + amino radical, [NH2]	3.281
C-H	[CH2]C(C)(C)C1CCCC(COc2ccncn2)C(S(N)(=O)=O)C1 + hydrogen atom, [H]	4.419
C-H	CC(C)(C)[C]1CCCC(COc2ccncn2)C(S(N)(=O)=O)C1 + hydrogen atom, [H]	4.148
C-H	CC(C)(C)C1[CH]CCC(COc2ccncn2)C(S(N)(=O)=O)C1 + hydrogen atom, [H]	4.193
C-H	CC(C)(C)C1C[CH]CC(COc2ccncn2)C(S(N)(=O)=O)C1 + hydrogen atom, [H]	4.116
C-H	CC(C)(C)C1CC[CH]C(COc2ccncn2)C(S(N)(=O)=O)C1 + hydrogen atom, [H]	4.245
C-H	CC(C)(C)C1CCC[C](COc2ccncn2)C(S(N)(=O)=O)C1 + hydrogen atom, [H]	4.012
C-H	CC(C)(C)C1CCCC([CH]Oc2ccncn2)C(S(N)(=O)=O)C1 + hydrogen atom, [H]	4.245
C-H	CC(C)(C)C1CCCC(COc2[c]cncn2)C(S(N)(=O)=O)C1 + hydrogen atom, [H]	5.012
C-H	CC(C)(C)C1CCCC(COc2c[c]ncn2)C(S(N)(=O)=O)C1 + hydrogen atom, [H]	4.681
C-H	CC(C)(C)C1CCCC(COc2ccn[c]n2)C(S(N)(=O)=O)C1 + hydrogen atom, [H]	4.713
C-H	CC(C)(C)C1CCCC(COc2ccncn2)[C](S(N)(=O)=O)C1 + hydrogen atom, [H]	4.141
N-H	CC(C)(C)C1CCCC(COc2ccncn2)C(S([NH])(=O)=O)C1 + hydrogen atom, [H]	4.602
C-H	CC(C)(C)C1[CH]C(S(N)(=O)=O)C(COc2ccncn2)CCC1 + hydrogen atom, [H]	4.096

**O=C(O)CCC(=S)OCc1ccc(Cl)cc1**

bond	radicals formed	bond dissociation enthalpy (eV)
C-O	O=[C]CCC(=S)OCc1ccc(Cl)cc1 + hydroxyl radical, [OH]	4.778
C-C	[CH2]C(=O)O + [CH2]C(=S)OCc1ccc(Cl)cc1	3.296
C-C	[CH2]CC(=O)O + S=[C]OCc1ccc(Cl)cc1	3.893
C-O	O=C(O)CC[C]=S + [O]Cc1ccc(Cl)cc1	4.131
C-O	[O]C(=S)CCC(=O)O + [CH2]c1ccc(Cl)cc1	2.212
C-C	[CH2]OC(=S)CCC(=O)O + Clc1cc[c]cc1	4.473
C-Cl	O=C(O)CCC(=S)OCc1cc[c]cc1 + chlorine atom, [Cl]	4.204
O-H	[O]C(=O)CCC(=S)OCc1ccc(Cl)cc1 + hydrogen atom, [H]	4.775
C-H	O=C(O)[CH]CC(=S)OCc1ccc(Cl)cc1 + hydrogen atom, [H]	4.131
C-H	O=C(O)C[CH]C(=S)OCc1ccc(Cl)cc1 + hydrogen atom, [H]	3.873
C-H	O=C(O)CCC(=S)O[CH]c1ccc(Cl)cc1 + hydrogen atom, [H]	3.746
C-H	O=C(O)CCC(=S)OCc1[c]cc(Cl)cc1 + hydrogen atom, [H]	4.909
C-H	O=C(O)CCC(=S)OCc1c[c]c(Cl)cc1 + hydrogen atom, [H]	4.971